# Heats of reaction, calculated (isolated molecules, 298.15 K, ±0.03 eV)

reaction                                                   type                                ΔH (eV)
CS(=O)(=O)C1CC(S)CO1 + ClCl = O=S(=O)(CCl)C1CC(S)CO1 + Cl  chlorination of a saturated carbon  -0.954
CS(=O)(=O)C1CC(S)CO1 + ClCl = CS(=O)(=O)C1OCC(S)C1Cl + Cl  chlorination of a saturated carbon  -1.196